# Conformers (calculated, isolated molecules, atoms numbered as in the SMILES, hydrogens last, from a machine-learned potential, ±0.1 kcal/mol)

## COC(CO)(OC)c1ccc(F)cc1

| conformer | shape | ΔE (kcal/mol) |
| --- | --- | --- |
| 1 | C1-O2-C3-C4 -178°; O2-C3-C4-O5 175°; C3-C4-O5-H20 57°; O2-C3-O6-C7 -66°; O2-C3-C8-C9 -141° | 0.00 |
| 2 | C1-O2-C3-C4 177°; O2-C3-C4-O5 -46°; C3-C4-O5-H20 48°; O2-C3-O6-C7 63°; O2-C3-C8-C9 144° | 0.20 |
| 3 | C1-O2-C3-C4 62°; O2-C3-C4-O5 53°; C3-C4-O5-H20 -36°; O2-C3-O6-C7 -63°; O2-C3-C8-C9 -9°; hydrogen bond O5-H···O2 2.26 Å | 0.58 |
| 4 | C1-O2-C3-C4 51°; O2-C3-C4-O5 54°; C3-C4-O5-H20 165°; O2-C3-O6-C7 -54°; O2-C3-C8-C9 159° | 2.03 |
| 5 | C1-O2-C3-C4 39°; O2-C3-C4-O5 55°; C3-C4-O5-H20 44°; O2-C3-O6-C7 56°; O2-C3-C8-C9 3°; hydrogen bond O5-H···O6 2.24 Å | 2.66 |

## COC(COC(C)=O)(Cc1ccccc1)OC

| conformer | shape | ΔE (kcal/mol) |
| --- | --- | --- |
| 1 | C1-O2-C3-C4 54°; O2-C3-C4-O5 59°; C3-C4-O5-C6 -180°; C4-O5-C6-C7 -177°; O2-C3-C9-C10 -171° | 0.00 |
| 2 | C1-O2-C3-C4 175°; O2-C3-C4-O5 177°; C3-C4-O5-C6 108°; C4-O5-C6-C7 -177°; O2-C3-C9-C10 68° | 1.70 |
| 3 | C1-O2-C3-C4 -172°; O2-C3-C4-O5 175°; C3-C4-O5-C6 -179°; C4-O5-C6-C7 -180°; O2-C3-C9-C10 -67° | 2.22 |
| 4 | C1-O2-C3-C4 171°; O2-C3-C4-O5 58°; C3-C4-O5-C6 -103°; C4-O5-C6-C7 174°; O2-C3-C9-C10 -62° | 2.80 |
| 5 | C1-O2-C3-C4 63°; O2-C3-C4-O5 -70°; C3-C4-O5-C6 -180°; C4-O5-C6-C7 178°; O2-C3-C9-C10 -174° | 3.10 |

## COC(COC(C)=O)(OC)C(C)C

| conformer | shape | ΔE (kcal/mol) |
| --- | --- | --- |
| 1 | C1-O2-C3-C4 179°; O2-C3-C4-O5 -179°; C3-C4-O5-C6 -107°; C4-O5-C6-C7 176°; O2-C3-O9-C10 -48° | 0.00 |
| 2 | C1-O2-C3-C4 -52°; O2-C3-C4-O5 -45°; C3-C4-O5-C6 -121°; C4-O5-C6-C7 178°; O2-C3-O9-C10 60° | 0.02 |
| 3 | C1-O2-C3-C4 -176°; O2-C3-C4-O5 -59°; C3-C4-O5-C6 106°; C4-O5-C6-C7 -174°; O2-C3-O9-C10 -56° | 1.36 |
| 4 | C1-O2-C3-C4 60°; O2-C3-C4-O5 -76°; C3-C4-O5-C6 -177°; C4-O5-C6-C7 178°; O2-C3-O9-C10 -57° | 1.73 |
| 5 | C1-O2-C3-C4 55°; O2-C3-C4-O5 -84°; C3-C4-O5-C6 -178°; C4-O5-C6-C7 180°; O2-C3-O9-C10 -58° | 3.29 |

## COC(COC(C)=O)(OC)C(F)F

| conformer | shape | ΔE (kcal/mol) |
| --- | --- | --- |
| 1 | C1-O2-C3-C4 -55°; O2-C3-C4-O5 -54°; C3-C4-O5-C6 175°; C4-O5-C6-C7 179°; O2-C3-O9-C10 56° | 0.00 |
| 2 | C1-O2-C3-C4 174°; O2-C3-C4-O5 44°; C3-C4-O5-C6 -101°; C4-O5-C6-C7 174°; O2-C3-O9-C10 -63° | 1.40 |
| 3 | C1-O2-C3-C4 176°; O2-C3-C4-O5 64°; C3-C4-O5-C6 -113°; C4-O5-C6-C7 176°; O2-C3-O9-C10 60° | 1.79 |
| 4 | C1-O2-C3-C4 -58°; O2-C3-C4-O5 -169°; C3-C4-O5-C6 179°; C4-O5-C6-C7 179°; O2-C3-O9-C10 61° | 1.80 |
| 5 | C1-O2-C3-C4 73°; O2-C3-C4-O5 -179°; C3-C4-O5-C6 -102°; C4-O5-C6-C7 175°; O2-C3-O9-C10 -48° | 2.62 |

## COC(COC(C)=O)(OC)C1CCC1

| conformer | shape | ΔE (kcal/mol) |
| --- | --- | --- |
| 1 | C1-O2-C3-C4 -52°; O2-C3-C4-O5 -50°; C3-C4-O5-C6 180°; C4-O5-C6-C7 179°; O2-C3-O9-C10 64° | 0.00 |
| 2 | C1-O2-C3-C4 175°; O2-C3-C4-O5 -66°; C3-C4-O5-C6 112°; C4-O5-C6-C7 -176°; O2-C3-O9-C10 -57° | 0.41 |
| 3 | C1-O2-C3-C4 172°; O2-C3-C4-O5 42°; C3-C4-O5-C6 -100°; C4-O5-C6-C7 173°; O2-C3-O9-C10 -60° | 0.87 |
| 4 | C1-O2-C3-C4 174°; O2-C3-C4-O5 50°; C3-C4-O5-C6 -176°; C4-O5-C6-C7 179°; O2-C3-O9-C10 -58° | 1.54 |
| 5 | C1-O2-C3-C4 -175°; O2-C3-C4-O5 74°; C3-C4-O5-C6 -179°; C4-O5-C6-C7 178°; O2-C3-O9-C10 58° | 1.81 |

## COC(COC(C)=O)(OC)OC(F)(F)F

| conformer | shape | ΔE (kcal/mol) |
| --- | --- | --- |
| 1 | C1-O2-C3-C4 54°; O2-C3-C4-O5 51°; C3-C4-O5-C6 180°; C4-O5-C6-C7 -179°; O2-C3-O9-C10 -57° | 0.00 |
| 2 | C1-O2-C3-C4 -69°; O2-C3-C4-O5 -60°; C3-C4-O5-C6 102°; C4-O5-C6-C7 -177°; O2-C3-O9-C10 -8° | 0.19 |
| 3 | C1-O2-C3-C4 62°; O2-C3-C4-O5 176°; C3-C4-O5-C6 104°; C4-O5-C6-C7 -175°; O2-C3-O9-C10 -58° | 0.43 |
| 4 | C1-O2-C3-C4 -177°; O2-C3-C4-O5 -167°; C3-C4-O5-C6 -162°; C4-O5-C6-C7 174°; O2-C3-O9-C10 65° | 0.70 |
| 5 | C1-O2-C3-C4 174°; O2-C3-C4-O5 46°; C3-C4-O5-C6 166°; C4-O5-C6-C7 -177°; O2-C3-O9-C10 178° | 1.26 |